# Electron affinities of radicals (computed, gas phase, 298.15 K, machine-learned potential, ±0.02 eV)

| radical | anion | electron affinity (eV) |
| --- | --- | --- |
| O=C[C]1CC1 | O=C[C-]1CC1 | 1.721 |
| O=C(O)[CH]C1CC1S | O=C(O)[CH-]C1CC1S | 1.859 |
| O=C(O)CC1CC1[S] | O=C(O)CC1CC1[S-] | 2.498 |
| [O]C(=O)CC1CC1S | O=C([O-])CC1CC1S | 3.577 |